Computed bonds broken and formed (gas phase, 298.15 K, bond dissociation enthalpies in kJ/mol, ±3 kJ/mol)

Cc1ccc(C(=O)C=CCO)cc1 + ClCl → OCC=CCl + Cc1ccc(C(=O)Cl)cc1
Broken: C-C in Cc1ccc(C(=O)C=CCO)cc1 402, Cl-Cl in ClCl 242
Formed: C-Cl in OCC=CCl 397, C-Cl in Cc1ccc(C(=O)Cl)cc1 352
ΔH = 644 - 749 = -105 kJ/mol